## Electron affinities of radicals, computed (gas phase, 298.15 K, machine-learned potential, ±1.9 kJ/mol)

{"radical": "NC(=O)[C]1COCO1", "anion": "NC(=O)[C-]1COCO1", "electron_affinity_kj_per_mol": 127}
{"radical": "[NH]C(=O)C1COCO1", "anion": "[NH-]C(=O)C1COCO1", "electron_affinity_kj_per_mol": 312}